# Reaction thermochemistry (calculated, isolated molecules, 298.15 K, ±2 kJ/mol)

reaction: heat of reaction (kJ/mol)
- CC(F)Oc1ccccc1 + C ⇌ CC + FCOc1ccccc1: 39.9
- CC(F)Oc1ccccc1 + ClCl ⇌ CC(F)(Cl)Oc1ccccc1 + Cl: -123.7
- CC(F)Oc1ccccc1 + ClCl ⇌ FC(CCl)Oc1ccccc1 + Cl: -105.1
- CC(F)Oc1ccccc1 + O[N+](=O)[O-] ⇌ CC(F)Oc1cccc([N+](=O)[O-])c1 + O: -126.2
- CC(F)P(C)C + ClCl ⇌ CP(C)C(F)CCl + Cl: -110.3
- CC(F)P(C)C + C ⇌ CC + CP(C)CF: 27.0
- CC(F)P(C)C + ClCl ⇌ CP(C)C(C)(F)Cl + Cl: -132.6
- CC(F)S(C)(=O)=O + ClCl ⇌ CC(F)S(=O)(=O)CCl + Cl: -94.4
- CC(F)S(C)(=O)=O + ClCl ⇌ CC(F)(Cl)S(C)(=O)=O + Cl: -119.2
- CC(F)S(C)(=O)=O + C ⇌ CC + CS(=O)(=O)CF: 38.2
- CC(F)S(C)=O + C ⇌ CC + CS(=O)CF: 37.7
- CC(F)S(C)=O + ClCl ⇌ CC(F)S(=O)CCl + Cl: -99.9
- CC(F)S(C)=O + ClCl ⇌ CS(=O)C(C)(F)Cl + Cl: -126.5
- CC(F)[SiH3] + ClCl ⇌ CC(F)([SiH3])Cl + Cl: -134.6
- CC(F)[SiH3] + ClCl ⇌ FC([SiH3])CCl + Cl: -110.9
- CC(F)[SiH3] + C ⇌ CC + FC[SiH3]: 25.4
- CC(F)c1ccc(Cl)cc1 + ClCl ⇌ FC(CCl)c1ccc(Cl)cc1 + Cl: -110.2
- CC(F)c1ccc(Cl)cc1 + C ⇌ CCF + Cc1ccc(Cl)cc1: 20.8
- CC(F)c1ccc(Cl)cc1 + ClCl ⇌ CC(F)c1ccc(Cl)cc1Cl + Cl: -121.4
- CC(F)c1ccc(Cl)cc1 + O[N+](=O)[O-] ⇌ CC(F)c1ccc(Cl)c([N+](=O)[O-])c1 + O: -96.9
- CC(F)c1ccncc1 + ClCl ⇌ CC(F)c1ccnc(Cl)c1 + Cl: -128.5
- CC(F)c1ccncc1 + O[N+](=O)[O-] ⇌ CC(F)c1ccncc1[N+](=O)[O-] + O: -110.4
- CC(F)c1ccncc1 + C ⇌ CCF + Cc1ccncc1: 18.8
- CC(F)c1ccncc1 + O[N+](=O)[O-] ⇌ CC(F)c1ccnc([N+](=O)[O-])c1 + O: -120.1
- CCC(F)CCOC + ClCl ⇌ COCCC(F)CCCl + Cl: -118.0
- CCC(F)CCOC + C ⇌ CCC(C)F + CCOC: 11.5
- CCC(F)CCOC + ClCl ⇌ CCC(F)CCOCCl + Cl: -136.1
- CCC(F)CCOC + C ⇌ CCC(F)CC + COC: 25.1
- CCC(F)COC + ClCl ⇌ COCC(F)C(C)Cl + Cl: -126.4
- CCC(F)COC + C ⇌ CCC(C)F + COC: 16.0
- CCC(F)COC + C ⇌ CC + COCC(C)F: 10.5
- CCC(F)COC + ClCl ⇌ CCC(F)(Cl)COC + Cl: -135.3
- CCC(F)OC + C ⇌ CC + COC(C)F: 10.3
- CCC(F)OC + ClCl ⇌ COC(F)CCCl + Cl: -119.3
- CCC(F)OC + ClCl ⇌ COC(F)C(C)Cl + Cl: -120.5
- CCCC(F)C(=O)O + ClCl ⇌ CC(Cl)CC(F)C(=O)O + Cl: -131.0
- CCCC(F)C(=O)O + C ⇌ CC + CCC(F)C(=O)O: 11.1
- CCCC(F)C(=O)O + CN ⇌ CCCC(F)C(=O)NC + O: -46.8
- CCCC(F)C(=O)O ⇌ CCCCF + O=C=O: -33.7
- CCCC(F)C(C)(C)C + C ⇌ CC(C)(C)CF + CCCC: 24.1
- CCCC(F)C(C)(C)C + ClCl ⇌ CC(Cl)CC(F)C(C)(C)C + Cl: -135.2
- CCCC(F)C(C)(C)C + ClCl ⇌ CCC(Cl)C(F)C(C)(C)C + Cl: -115.0